## Bonds broken and formed, computed (isolated molecules, 298.15 K, bond dissociation enthalpies in kcal/mol, machine-learned potential, ±0.5 kcal/mol)

CNC1CCCCO1 + S → CS + NC1CCCCO1: ΔH -4.1 kcal/mol
  broken: C-N in CNC1CCCCO1 82.0, S-H in S 90.9
  formed: C-S in CS 74.4, N-H in NC1CCCCO1 102.6